**Calculated electron affinities of radicals (gas phase, 298.15 K, ±0.6 kcal/mol)**

radical,anion,electron affinity (kcal/mol)
[CH2]S(=O)(=O)COC(=O)c1cccc(CN)c1,[CH2-]S(=O)(=O)COC(=O)c1cccc(CN)c1,58.9
CS(=O)(=O)[CH]OC(=O)c1cccc(CN)c1,CS(=O)(=O)[CH-]OC(=O)c1cccc(CN)c1,53.1
CS(=O)(=O)COC(=O)c1cccc(C[NH])c1,CS(=O)(=O)COC(=O)c1cccc(C[NH-])c1,34.3
[O]Cc1cncc(Cl)c1,[O-]Cc1cncc(Cl)c1,59.6